Conformers of C[C@]1(C#CC2CCCCCCC2)CCCc2ocnc2C1 (calculated, isolated molecules, atoms numbered as in the SMILES, hydrogens last, from a machine-learned potential, ±0.4 kJ/mol)

conformer: shape; ΔE (kJ/mol)
1: differs in other angles; 0.00
2: differs in other angles; 5.23
3: differs in other angles; 9.43
4: differs in other angles; 10.67
5: differs in other angles; 14.70